## Vibrations, computed (gas phase, harmonic)

### C#C[C@@H]1CCC[C@@H]2CC[C@H](C#N)C[C@H]2N[C@H]1OCC, C16H24N2O

Frequencies (harmonic, cm-1): 31, 45, 58, 64, 86, 110, 114, 137, 172, 182, 210, 220, 248, 251, 268, 289, 311, 319, 346, 360, 383, 395, 422, 444, 460, 495, 516, 534, 538, 586, 599, 635, 652, 659, 714, 763, 809, 817, 823, 859, 888, 903, 922, 952, 963, 980, 983, 1023, 1042, 1055, 1063, 1095, 1097, 1113, 1128, 1134, 1139, 1142, 1157, 1172, 1180, 1186, 1188, 1207, 1229, 1242, 1266, 1283, 1299, 1306, 1312, 1317, 1334, 1337, 1354, 1359, 1366, 1377, 1381, 1386, 1391, 1394, 1400, 1405, 1409, 1429, 1437, 1486, 1487, 1488, 1491, 1492, 1495, 1500, 1505, 1508, 1531, 2170, 2287, 2954, 2975, 2991, 2994, 3013, 3023, 3027, 3028, 3031, 3036, 3040, 3044, 3051, 3058, 3067, 3079, 3082, 3083, 3088, 3097, 3131, 3138, 3464, 3554
Zero-point energy: 10.299 eV
Entropy at 298.15 K (vibrations below 60 cm^-1 counted as 60): 585.8 J/(mol K)
Rotational constants (GHz): 0.533, 0.272, 0.199

### C#C[C@@H]1CCC[C@H]2CC[C@@H](C#N)C[C@@H]2N[C@H]1OCC, C16H24N2O

Frequencies (harmonic, cm-1): 38, 52, 55, 61, 79, 91, 121, 143, 171, 195, 225, 226, 242, 253, 258, 278, 329, 334, 352, 379, 394, 407, 418, 452, 464, 500, 513, 548, 558, 567, 600, 634, 653, 669, 710, 745, 805, 815, 828, 872, 893, 904, 914, 936, 959, 968, 990, 1026, 1040, 1049, 1057, 1078, 1091, 1099, 1117, 1134, 1142, 1143, 1150, 1164, 1180, 1189, 1199, 1203, 1233, 1243, 1267, 1284, 1294, 1306, 1309, 1323, 1332, 1342, 1351, 1357, 1362, 1373, 1380, 1390, 1396, 1399, 1403, 1409, 1410, 1418, 1437, 1480, 1482, 1489, 1492, 1494, 1497, 1501, 1505, 1509, 1532, 2167, 2286, 2970, 2995, 2998, 3008, 3015, 3025, 3030, 3031, 3037, 3038, 3042, 3046, 3050, 3051, 3065, 3080, 3085, 3086, 3096, 3117, 3131, 3139, 3463, 3561
Zero-point energy: 10.307 eV
Entropy at 298.15 K (vibrations below 60 cm^-1 counted as 60): 585.2 J/(mol K)
Rotational constants (GHz): 0.533, 0.268, 0.205

### C#C[C@@H]1CCC[C@@H]2CC[C@@H](N[C@]3(C=O)[C@H](C=O)[C@H]3/C=N/O)[C@@H]21, C17H22N2O3

Frequencies (harmonic, cm-1): 19, 22, 51, 63, 80, 92, 108, 115, 129, 142, 154, 164, 180, 192, 197, 227, 252, 281, 307, 312, 334, 347, 382, 394, 402, 410, 436, 449, 473, 513, 527, 556, 622, 631, 642, 649, 658, 686, 721, 748, 759, 806, 810, 832, 861, 898, 910, 930, 939, 948, 965, 974, 982, 1000, 1016, 1026, 1029, 1030, 1045, 1070, 1074, 1082, 1098, 1102, 1116, 1132, 1160, 1167, 1186, 1206, 1222, 1227, 1246, 1253, 1266, 1282, 1285, 1298, 1305, 1328, 1329, 1333, 1345, 1348, 1356, 1368, 1383, 1390, 1404, 1407, 1418, 1420, 1431, 1474, 1491, 1493, 1495, 1506, 1511, 1532, 1686, 1746, 1765, 2166, 2971, 2992, 3003, 3015, 3019, 3022, 3033, 3037, 3047, 3050, 3062, 3072, 3080, 3091, 3092, 3112, 3162, 3178, 3194, 3460, 3525, 3843
Zero-point energy: 10.005 eV
Entropy at 298.15 K (vibrations below 60 cm^-1 counted as 60): 634.5 J/(mol K)
Rotational constants (GHz): 0.381, 0.190, 0.178

### C#C[C@@H]1CCC[C@@H]2CC[C@@H]21, C10H14

Frequencies (harmonic, cm-1): 89, 123, 180, 202, 300, 324, 356, 390, 440, 492, 540, 598, 641, 643, 669, 756, 801, 849, 886, 910, 914, 938, 960, 976, 1002, 1036, 1069, 1077, 1116, 1136, 1160, 1182, 1212, 1220, 1252, 1260, 1268, 1280, 1302, 1326, 1344, 1349, 1365, 1380, 1395, 1400, 1485, 1492, 1494, 1502, 1514, 2167, 3012, 3018, 3025, 3038, 3052, 3057, 3065, 3073, 3080, 3082, 3092, 3115, 3134, 3464
Zero-point energy: 5.832 eV
Entropy at 298.15 K (vibrations below 60 cm^-1 counted as 60): 385.0 J/(mol K)
Rotational constants (GHz): 2.055, 1.202, 0.852